Bond dissociation enthalpies of CP(C)c1cc(C(=O)NC2CCNc3cnoc32)ncn1 (computed, isolated molecules, 298.15 K, machine-learned potential, ±3 kJ/mol)

bond	radicals formed	bond dissociation enthalpy (kJ/mol)
C-P	methyl radical, [CH3] + C[P]c1cc(C(=O)NC2CCNc3cnoc32)ncn1	304
C-P	C[P]C + O=C(NC1CCNc2cnoc21)c1c[c]ncn1	341
C-C	CP(C)c1c[c]ncn1 + O=[C]NC1CCNc2cnoc21	418
C-N	CP(C)c1cc([C]=O)ncn1 + [NH]C1CCNc2cnoc21	437
C-N	CP(C)c1cc(C([NH])=O)ncn1 + [CH]1CCNc2cnoc21	357
C-H	[CH2]P(C)c1cc(C(=O)NC2CCNc3cnoc32)ncn1 + hydrogen atom, [H]	410
C-H	CP(C)c1[c]c(C(=O)NC2CCNc3cnoc32)ncn1 + hydrogen atom, [H]	482
N-H	CP(C)c1cc(C(=O)[N]C2CCNc3cnoc32)ncn1 + hydrogen atom, [H]	472
C-H	CP(C)c1cc(C(=O)N[C]2CCNc3cnoc32)ncn1 + hydrogen atom, [H]	333
C-H	CP(C)c1cc(C(=O)NC2[CH]CNc3cnoc32)ncn1 + hydrogen atom, [H]	427
C-H	CP(C)c1cc(C(=O)NC2C[CH]Nc3cnoc32)ncn1 + hydrogen atom, [H]	386
N-H	CP(C)c1cc(C(=O)NC2CC[N]c3cnoc32)ncn1 + hydrogen atom, [H]	359
C-H	CP(C)c1cc(C(=O)NC2CCNc3[c]noc32)ncn1 + hydrogen atom, [H]	490
C-H	CP(C)c1cc(C(=O)NC2CCNc3cnoc32)n[c]n1 + hydrogen atom, [H]	455